# Calculated conformers of Fc1ccc(/C=C/Cc2ccncc2)cc1 (isolated molecules, atoms numbered as in the SMILES, hydrogens last, machine-learned potential, ±0.4 kJ/mol)

| conformer | shape | energy above the lowest (kJ/mol) |
| --- | --- | --- |
| 1 | C4-C5-C6-C7 -170°; C6-C7-C8-C9 117°; C7-C8-C9-C10 126° | 0.00 |
| 2 | C4-C5-C6-C7 -13°; C6-C7-C8-C9 -120°; C7-C8-C9-C10 -123° | 0.05 |
| 3 | C4-C5-C6-C7 -11°; C6-C7-C8-C9 1°; C7-C8-C9-C10 86° | 0.15 |
| 4 | C4-C5-C6-C7 -11°; C6-C7-C8-C9 -116°; C7-C8-C9-C10 -116° | 0.24 |
| 5 | C4-C5-C6-C7 -167°; C6-C7-C8-C9 -117°; C7-C8-C9-C10 62° | 0.44 |